Relaxed molecules, calculated positions (Å). Atoms in the order of the SMILES, hydrogens last

25
C9H16
C -0.657 -2.598 -0.622
C 0.611 -2.207 -0.452
C 1.685 -2.551 -1.445
C 1.061 -1.452 0.729
C 0.480 -0.373 1.271
C -0.743 0.344 0.793
C -0.541 1.860 0.710
C 0.520 2.214 -0.325
C -1.859 2.550 0.388
H -0.954 -3.158 -1.498
H -1.414 -2.386 0.120
H 1.289 -3.141 -2.269
H 2.137 -1.644 -1.850
H 2.483 -3.118 -0.963
H 1.991 -1.797 1.173
H 0.963 0.064 2.140
H -1.047 -0.034 -0.185
H -1.572 0.142 1.480
H -0.197 2.208 1.690
H 0.201 1.882 -1.316
H 1.471 1.732 -0.103
H 0.681 3.290 -0.367
H -1.738 3.632 0.344
H -2.234 2.216 -0.581
H -2.618 2.323 1.137

SMILES: C=C(C)/C=C\CC(C)C


17
C6H8ClNO
N -2.695 -2.261 -2.149
C -2.102 -1.408 -1.641
C -1.309 -0.370 -0.984
Cl -1.659 1.200 -1.770
C 0.181 -0.697 -1.059
C 1.045 0.263 -0.250
C 0.835 0.119 1.228
C 0.834 1.271 2.124
O -0.397 0.647 1.744
H -1.636 -0.264 0.047
H 0.480 -0.691 -2.107
H 0.310 -1.717 -0.690
H 0.839 1.292 -0.546
H 2.094 0.061 -0.473
H 1.094 -0.846 1.653
H 0.987 2.258 1.706
H 1.102 1.144 3.164

SMILES: N#C[C@H](Cl)CC[C@H]1CO1